# Computed conformers (isolated molecules, atoms numbered as in the SMILES, hydrogens last, ±0.1 kcal/mol)

## C=C(C)CN(C)C(=O)CCl

conformer: shape | relative energy (kcal/mol)
- 1: C1-C2-C4-N5 -123°; C2-C4-N5-C6 67°; C4-N5-C7-O8 -6°; N5-C7-C9-Cl10 -73° | 0.00
- 2: C1-C2-C4-N5 -4°; C2-C4-N5-C6 -87°; C4-N5-C7-O8 -175°; N5-C7-C9-Cl10 77° | 0.09
- 3: C1-C2-C4-N5 120°; C2-C4-N5-C6 -66°; C4-N5-C7-O8 1°; N5-C7-C9-Cl10 -71° | 0.58
- 4: C1-C2-C4-N5 121°; C2-C4-N5-C6 -64°; C4-N5-C7-O8 -171°; N5-C7-C9-Cl10 67° | 0.83
- 5: C1-C2-C4-N5 9°; C2-C4-N5-C6 80°; C4-N5-C7-O8 -5°; N5-C7-C9-Cl10 -70° | 0.89

## C=C(C)CN(C)C(=O)COc1ccccc1

- 1: C1-C2-C4-N5 125°; C2-C4-N5-C6 -62°; C4-N5-C7-O8 6°; N5-C7-C9-O10 47°; C7-C9-O10-C11 62° | 0.00
- 2: C1-C2-C4-N5 6°; C2-C4-N5-C6 80°; C4-N5-C7-O8 -170°; N5-C7-C9-O10 46°; C7-C9-O10-C11 71° | 0.70
- 3: C1-C2-C4-N5 -117°; C2-C4-N5-C6 75°; C4-N5-C7-O8 6°; N5-C7-C9-O10 46°; C7-C9-O10-C11 66° | 0.77
- 4: C1-C2-C4-N5 9°; C2-C4-N5-C6 81°; C4-N5-C7-O8 5°; N5-C7-C9-O10 45°; C7-C9-O10-C11 66° | 1.59
- 5: C1-C2-C4-N5 -119°; C2-C4-N5-C6 75°; C4-N5-C7-O8 7°; N5-C7-C9-O10 54°; C7-C9-O10-C11 -175° | 2.41

## C=C(C)CN(C)C(=O)CS(C)(=O)=O

- 1: C1-C2-C4-N5 -3°; C2-C4-N5-C6 -93°; C4-N5-C7-O8 174°; N5-C7-C9-S10 97°; C7-C9-S10-C11 62° | 0.00
- 2: C1-C2-C4-N5 -131°; C2-C4-N5-C6 -105°; C4-N5-C7-O8 173°; N5-C7-C9-S10 98°; C7-C9-S10-C11 63° | 1.09
- 3: C1-C2-C4-N5 116°; C2-C4-N5-C6 -76°; C4-N5-C7-O8 170°; N5-C7-C9-S10 96°; C7-C9-S10-C11 63° | 1.33

## C=C(C)CN(C)C(=O)CSC

- 1: C1-C2-C4-N5 125°; C2-C4-N5-C6 -64°; C4-N5-C7-O8 6°; N5-C7-C9-S10 80°; C7-C9-S10-C11 67° | 0.00
- 2: C1-C2-C4-N5 124°; C2-C4-N5-C6 -71°; C4-N5-C7-O8 0°; N5-C7-C9-S10 83°; C7-C9-S10-C11 62° | 0.03
- 3: C1-C2-C4-N5 5°; C2-C4-N5-C6 81°; C4-N5-C7-O8 -1°; N5-C7-C9-S10 -81°; C7-C9-S10-C11 -58° | 0.57
- 4: C1-C2-C4-N5 120°; C2-C4-N5-C6 -69°; C4-N5-C7-O8 -177°; N5-C7-C9-S10 75°; C7-C9-S10-C11 58° | 1.23
- 5: C1-C2-C4-N5 131°; C2-C4-N5-C6 104°; C4-N5-C7-O8 -175°; N5-C7-C9-S10 -84°; C7-C9-S10-C11 -61° | 1.40

## C=C(C)CN(C)C(=O)Cc1ccc(C#N)cc1

- 1: C1-C2-C4-N5 122°; C2-C4-N5-C6 -73°; C4-N5-C7-O8 -2°; N5-C7-C9-C10 85°; C7-C9-C10-C11 47° | 0.00
- 2: C1-C2-C4-N5 6°; C2-C4-N5-C6 88°; C4-N5-C7-O8 -180°; N5-C7-C9-C10 -81°; C7-C9-C10-C11 140° | 0.01
- 3: C1-C2-C4-N5 5°; C2-C4-N5-C6 79°; C4-N5-C7-O8 173°; N5-C7-C9-C10 77°; C7-C9-C10-C11 53° | 0.27

## C=C(C)CN(C)C(=O)Cc1ccccc1

- 1: C1-C2-C4-N5 121°; C2-C4-N5-C6 -56°; C4-N5-C7-O8 -172°; N5-C7-C9-C10 -82°; C7-C9-C10-C11 131° | 0.00
- 2: C1-C2-C4-N5 123°; C2-C4-N5-C6 -64°; C4-N5-C7-O8 4°; N5-C7-C9-C10 77°; C7-C9-C10-C11 52° | 0.14
- 3: C1-C2-C4-N5 -6°; C2-C4-N5-C6 -87°; C4-N5-C7-O8 -178°; N5-C7-C9-C10 79°; C7-C9-C10-C11 44° | 0.29
- 4: C1-C2-C4-N5 119°; C2-C4-N5-C6 -72°; C4-N5-C7-O8 176°; N5-C7-C9-C10 78°; C7-C9-C10-C11 44° | 1.17
- 5: C1-C2-C4-N5 9°; C2-C4-N5-C6 82°; C4-N5-C7-O8 4°; N5-C7-C9-C10 71°; C7-C9-C10-C11 47° | 1.58